Reaction enthalpies from bond strengths (calculated, gas phase, 298.15 K, bond dissociation enthalpies in kJ/mol, ±2 kJ/mol):

N#Cc1ccc(N)[nH]1 + hydrogen fluoride (F) → NF + N#Cc1ccc[nH]1
Broken: N-C in N#Cc1ccc(N)[nH]1 459.5, F-H in hydrogen fluoride (F) 570.3
Formed: N-F in NF 291.8, C-H in N#Cc1ccc[nH]1 503.3
ΔH = 1029.8 - 795.1 = 234.7 kJ/mol

NC(=O)c1ccc(C=O)[nH]1 + hydrogen chloride (Cl) → NC(=O)Cl + O=Cc1ccc[nH]1
Broken: C-C in NC(=O)c1ccc(C=O)[nH]1 460.0, Cl-H in hydrogen chloride (Cl) 431.1
Formed: C-Cl in NC(=O)Cl 353.2, C-H in O=Cc1ccc[nH]1 500.3
ΔH = 891.1 - 853.5 = 37.6 kJ/mol

NCc1ccc(-c2ccccc2)[nH]1 + hydrogen chloride (Cl) → chlorobenzene (Clc1ccccc1) + NCc1ccc[nH]1
Broken: C-C in NCc1ccc(-c2ccccc2)[nH]1 528.3, Cl-H in hydrogen chloride (Cl) 431.1
Formed: C-Cl in chlorobenzene (Clc1ccccc1) 405.4, C-H in NCc1ccc[nH]1 500.0
ΔH = 959.4 - 905.4 = 54.0 kJ/mol